Calculated positions (Å), relaxed molecules. Atoms in no particular order

19
C8H6O4S
O 1.59 -1.38 1.16
C 0.03 0.46 1.26
C -1.09 1.09 0.74
C -3.88 1.78 -1.35
S 3.03 -0.83 0.84
C -1.26 -0.59 -0.99
H 2.95 -0.17 -1.14
H -1.47 1.99 1.21
O 3.10 -1.03 -0.73
C 0.49 -0.69 0.63
H -4.74 2.27 -1.73
H -1.77 -0.99 -1.85
C -2.90 1.23 -0.91
C -1.74 0.57 -0.38
O 3.08 0.56 1.10
H 0.55 0.84 2.12
C -0.14 -1.23 -0.48
O 3.91 -1.76 1.43
H 0.26 -2.13 -0.93

Bonds of each atom but hydrogen, with their lengths:
O1: S5 1.57, C10 1.40
C2: C3 1.39, C10 1.39, H16 1.07
C3: C2 1.39, H8 1.08, C14 1.40
C4: H11 1.06, C13 1.21
S5: O1 1.57, O9 1.58, O15 1.41, O18 1.41
C6: H12 1.08, C14 1.40, C17 1.39
O9: S5 1.58, H7 0.96
C10: O1 1.40, C2 1.39, C17 1.39
C13: C4 1.21, C14 1.44
C14: C3 1.40, C6 1.40, C13 1.44
O15: S5 1.41
C17: C6 1.39, C10 1.39, H19 1.08
O18: S5 1.41

Double bonds: S5=O15, S5=O18
Triple bond: C4#C13
Aromatic bonds: C2:C3, C2:C10, C3:C14, C6:C14, C6:C17, C10:C17

SMILES: C#Cc1ccc(OS(=O)(=O)O)cc1

Atoms in the order of the SMILES: C4, C13, C14, C3, C2, C10, O1, S5, O15, O18, O9, C17, C6

27
C8H14O4S
H -1.45 4.28 0.71
O 3.93 -1.52 -1.13
H 1.81 -0.22 -2.47
H -2.15 3.17 -0.47
S 2.57 -1.58 -0.70
O -0.56 -0.80 -1.41
O 2.25 -1.63 0.70
H -2.25 2.20 1.84
C -2.12 -1.27 1.63
C 0.31 -0.10 -0.94
O 0.14 0.80 0.02
H -2.14 -2.04 2.38
C -1.32 2.20 1.27
H -0.40 3.32 -0.33
H -1.92 0.65 -0.11
H -0.51 2.34 1.99
H 2.24 -3.83 -1.05
H 0.72 -2.91 -1.31
H 2.01 -2.91 -2.56
C 1.79 -2.95 -1.50
H -2.84 -1.33 0.82
C -1.33 3.30 0.23
H -0.48 -0.24 2.46
C -1.17 0.82 0.66
C -1.22 -0.28 1.67
H 2.32 0.69 -1.02
C 1.74 -0.15 -1.39

Bonds of each atom but hydrogen, with their lengths:
O2: S5 1.43
S5: O2 1.43, O7 1.44, C20 1.77, C27 1.79
O6: C10 1.21
O7: S5 1.44
C9: H12 1.08, H21 1.09, C25 1.34
C10: O6 1.21, O11 1.33, C27 1.50
O11: C10 1.33, C24 1.46
C13: H8 1.09, H16 1.09, C22 1.51, C24 1.52
C20: S5 1.77, H17 1.09, H18 1.09, H19 1.08
C22: H1 1.10, H4 1.09, C13 1.51, H14 1.09
C24: O11 1.46, C13 1.52, H15 1.09, C25 1.49
C25: C9 1.34, H23 1.08, C24 1.49
C27: H3 1.08, S5 1.79, C10 1.50, H26 1.09

Double bonds: O2=S5, S5=O7, O6=C10, C9=C25

C24 [C@@H]: H15, C13, O11 clockwise seen from C25

SMILES: C=C[C@@H](CC)OC(=O)CS(C)(=O)=O

Atoms in the order of the SMILES: C9, C25, C24, C13, C22, O11, C10, O6, C27, S5, C20, O2, O7

25
C8H12O5
H 2.82 -4.50 0.05
O -0.53 0.87 0.10
H -1.92 3.76 0.65
H 3.34 -4.03 -1.59
H 1.64 -3.89 -1.09
H 1.91 -0.87 2.32
H -2.05 1.24 1.44
H -3.94 0.79 -1.38
H -3.97 2.56 -1.92
C 2.24 -0.82 1.29
O -0.35 -0.57 1.83
O 1.42 0.06 0.55
C 2.92 -2.41 -0.30
H -2.42 0.02 0.21
O 3.70 -1.63 -0.77
C -1.94 0.98 0.38
C 2.67 -3.80 -0.77
H -0.81 3.36 -0.65
C -1.87 3.41 -0.38
C 0.12 0.05 0.92
H -2.37 4.13 -1.02
C -3.52 1.79 -1.31
C -2.50 2.05 -0.50
H 3.25 -0.44 1.17
O 2.14 -2.13 0.78

Bonds of each atom but hydrogen, with their lengths:
O2: C16 1.44, C20 1.33
C10: H6 1.08, O12 1.41, H24 1.09, O25 1.41
O11: C20 1.20
O12: C10 1.41, C20 1.35
C13: O15 1.20, C17 1.49, O25 1.36
O15: C13 1.20
C16: O2 1.44, H7 1.10, H14 1.09, C23 1.49
C17: H1 1.09, H4 1.08, H5 1.08, C13 1.49
C19: H3 1.09, H18 1.09, H21 1.09, C23 1.50
C20: O2 1.33, O11 1.20, O12 1.35
C22: H8 1.09, H9 1.08, C23 1.33
C23: C16 1.49, C19 1.50, C22 1.33
O25: C10 1.41, C13 1.36

Double bonds: O11=C20, C13=O15, C22=C23

SMILES: C=C(C)COC(=O)OCOC(C)=O

Atoms in the order of the SMILES: C22, C23, C19, C16, O2, C20, O11, O12, C10, O25, C13, C17, O15

18
C6H8F3N
C -1.87 1.65 1.51
H -0.23 -1.06 -1.77
C -0.78 -0.49 0.91
F 1.34 0.84 -2.63
C 1.70 -0.30 -2.03
H -0.16 1.05 -0.46
C -1.20 0.46 2.04
F 2.02 -1.17 -3.00
F 2.83 -0.04 -1.35
H 1.00 -1.78 -0.73
H -1.67 -0.79 0.35
C 0.62 -0.84 -1.14
H -0.33 0.78 2.60
H 1.14 0.40 0.54
C 0.24 0.13 -0.03
N -2.40 2.58 1.07
H -1.88 -0.03 2.73
H -0.37 -1.39 1.37

Bonds of each atom but hydrogen, with their lengths:
C1: C7 1.46, N16 1.16
C3: C7 1.53, H11 1.09, C15 1.52, H18 1.09
F4: C5 1.34
C5: F4 1.34, F8 1.34, F9 1.34, C12 1.50
C7: C1 1.46, C3 1.53, H13 1.08, H17 1.09
F8: C5 1.34
F9: C5 1.34
C12: H2 1.08, C5 1.50, H10 1.09, C15 1.52
C15: C3 1.52, H6 1.09, C12 1.52, H14 1.10
N16: C1 1.16

Triple bond: C1#N16

SMILES: N#CCCCCC(F)(F)F

Atoms in the order of the SMILES: N16, C1, C7, C3, C15, C12, C5, F8, F4, F9